Reaction enthalpies from bond strengths, computed (isolated molecules, 298.15 K, bond dissociation enthalpies in kJ/mol, from a machine-learned potential, ±3 kJ/mol)

CC(CO)N(Cc1nscc1N)c1ccc2nscc2c1C(=O)O + Cl → OCCl + CCN(Cc1nscc1N)c1ccc2nscc2c1C(=O)O; broken C-C in CC(CO)N(Cc1nscc1N)c1ccc2nscc2c1C(=O)O 339.2, Cl-H in Cl 431.1; formed C-Cl in OCCl 348.1, C-H in CCN(Cc1nscc1N)c1ccc2nscc2c1C(=O)O 393.2; ΔH 770.3 - 741.3 = 29.0 kJ/mol

CC(CO)n1cccn1 + ClCl → CC(CO)n1cc(Cl)cn1 + Cl; broken C-H in CC(CO)n1cccn1 505.5, Cl-Cl in ClCl 242.0; formed C-Cl in CC(CO)n1cc(Cl)cn1 423.1, H-Cl in Cl 431.1; ΔH 747.5 - 854.2 = -106.7 kJ/mol